# Calculated electron affinities of radicals (gas phase, 298.15 K, ±2 kJ/mol)

radical	anion	electron affinity (kJ/mol)
[O]C(=Cc1ccccc1)CC1CC1	[O-]C(=Cc1ccccc1)CC1CC1	206.4